# Conformers, calculated (gas phase, atoms numbered as in the SMILES, hydrogens last, from a machine-learned potential, ±0.1 kcal/mol)

## CC(=O)C/C=C\C=C/C=O

conformer,shape,relative energy (kcal/mol)
1,C1-C2-C4-C5 -170°; C2-C4-C5-C6 156°; C5-C6-C7-C8 178°; C7-C8-C9-O10 -180°,0.00
2,C1-C2-C4-C5 72°; C2-C4-C5-C6 77°; C5-C6-C7-C8 179°; C7-C8-C9-O10 180°,0.01
3,C1-C2-C4-C5 169°; C2-C4-C5-C6 -143°; C5-C6-C7-C8 178°; C7-C8-C9-O10 -180°,0.05
4,C1-C2-C4-C5 -84°; C2-C4-C5-C6 108°; C5-C6-C7-C8 -177°; C7-C8-C9-O10 179°,0.07
5,C1-C2-C4-C5 166°; C2-C4-C5-C6 -118°; C5-C6-C7-C8 51°; C7-C8-C9-O10 -164°,0.82

## C=CC[C@H]1NC(=O)[C@H]1Cc1ccccc1

conformer,shape,relative energy (kcal/mol)
1,C1-C2-C3-C4 -110°; C2-C3-C4-N5 68°; C6-C8-C9-C10 177°; C8-C9-C10-C11 62°,0.00
2,C1-C2-C3-C4 -113°; C2-C3-C4-N5 67°; C6-C8-C9-C10 -90°; C8-C9-C10-C11 -123°,0.51
3,C1-C2-C3-C4 113°; C2-C3-C4-N5 65°; C6-C8-C9-C10 176°; C8-C9-C10-C11 -119°,0.69
4,C1-C2-C3-C4 -113°; C2-C3-C4-N5 71°; C6-C8-C9-C10 54°; C8-C9-C10-C11 -63°,0.86
5,C1-C2-C3-C4 5°; C2-C3-C4-N5 69°; C6-C8-C9-C10 -90°; C8-C9-C10-C11 -122°,1.21

## C=CC[C@H]1NC(=O)[C@@H]1Cc1ccccc1

conformer,shape,relative energy (kcal/mol)
1,C1-C2-C3-C4 -112°; C2-C3-C4-N5 68°; C6-C8-C9-C10 -56°; C8-C9-C10-C11 -102°,0.00
2,C1-C2-C3-C4 114°; C2-C3-C4-N5 -174°; C6-C8-C9-C10 -58°; C8-C9-C10-C11 -103°,0.15
3,C1-C2-C3-C4 -118°; C2-C3-C4-N5 -174°; C6-C8-C9-C10 -172°; C8-C9-C10-C11 -77°,0.16
4,C1-C2-C3-C4 -109°; C2-C3-C4-N5 67°; C6-C8-C9-C10 -170°; C8-C9-C10-C11 -77°,0.24

## c1snnc1OCc1cc2sncc2nn1

conformer,shape,relative energy (kcal/mol)
1,N4-C5-O6-C7 8°; C5-O6-C7-C8 76°; O6-C7-C8-C9 -101°,0.00
2,N4-C5-O6-C7 2°; C5-O6-C7-C8 -79°; O6-C7-C8-C9 -6°,0.15
3,N4-C5-O6-C7 0°; C5-O6-C7-C8 178°; O6-C7-C8-C9 -1°,0.31
4,N4-C5-O6-C7 -177°; C5-O6-C7-C8 70°; O6-C7-C8-C9 44°,0.54
5,N4-C5-O6-C7 180°; C5-O6-C7-C8 -72°; O6-C7-C8-C9 -52°,0.55

## C#CCCC(=O)/C=C/C(=O)OC

conformer,shape,relative energy (kcal/mol)
1,C2-C3-C4-C5 180°; C3-C4-C5-O6 0°; C4-C5-C7-C8 180°; C7-C8-C9-O10 0°; C8-C9-O11-C12 -180°,0.00
2,C2-C3-C4-C5 -180°; C3-C4-C5-O6 0°; C4-C5-C7-C8 0°; C7-C8-C9-O10 0°; C8-C9-O11-C12 180°,0.10
3,C2-C3-C4-C5 -179°; C3-C4-C5-O6 1°; C4-C5-C7-C8 0°; C7-C8-C9-O10 -179°; C8-C9-O11-C12 -180°,0.45
4,C2-C3-C4-C5 180°; C3-C4-C5-O6 -1°; C4-C5-C7-C8 -180°; C7-C8-C9-O10 -180°; C8-C9-O11-C12 -180°,0.75
5,C2-C3-C4-C5 -72°; C3-C4-C5-O6 -15°; C4-C5-C7-C8 2°; C7-C8-C9-O10 0°; C8-C9-O11-C12 -180°,1.07

## CC(=O)[C@H]1CCCC[C@@H](/N=N/CC(C)(C)c2ccc(Cl)nc2)C1

conformer,shape,relative energy (kcal/mol)
1,C1-C2-C4-C5 85°; C8-C9-N10-N11 -112°; N10-N11-C12-C13 -109°; N11-C12-C13-C14 176°; C12-C13-C16-C17 58°,0.00
2,C1-C2-C4-C5 -48°; C8-C9-N10-N11 -135°; N10-N11-C12-C13 116°; N11-C12-C13-C14 66°; C12-C13-C16-C17 122°,0.38
3,C1-C2-C4-C5 -58°; C8-C9-N10-N11 -129°; N10-N11-C12-C13 121°; N11-C12-C13-C14 70°; C12-C13-C16-C17 124°,0.40
4,C1-C2-C4-C5 -58°; C8-C9-N10-N11 -111°; N10-N11-C12-C13 -110°; N11-C12-C13-C14 177°; C12-C13-C16-C17 58°,0.66
5,C1-C2-C4-C5 -72°; C8-C9-N10-N11 13°; N10-N11-C12-C13 -124°; N11-C12-C13-C14 -69°; C12-C13-C16-C17 -125°,1.49